Computed positions (Å), relaxed molecules. Atoms in no particular order

atom x y z
C1 0.751 -0.121 1.959
H2 0.201 -0.896 -3.268
H3 0.918 1.553 3.300
H4 -1.374 -2.112 -0.942
C5 0.399 1.309 2.373
O6 -0.979 0.325 -2.185
H7 -0.188 -2.946 -1.956
S8 0.849 -1.529 -0.390
H9 1.814 -0.214 1.740
C10 0.763 2.270 1.335
O11 -1.236 -0.287 0.636
C12 -0.693 -0.972 -2.648
H13 -1.440 0.255 -1.342
C14 -0.470 -1.982 -1.535
C15 1.075 3.018 0.443
H16 -0.671 1.371 2.566
H17 -1.507 -1.352 -3.277
H18 1.336 3.679 -0.344
H19 0.515 -0.810 2.772
C20 -0.062 -0.560 0.763

Bonds of each atom but hydrogen, with their lengths:
C1: C5 1.530, H9 1.089, H19 1.092, C20 1.511
C5: C1 1.530, H3 1.090, C10 1.461, H16 1.089
O6: C12 1.407, H13 0.963
S8: C14 1.804, C20 1.760
C10: C5 1.461, C15 1.205
O11: C20 1.212
C12: H2 1.091, O6 1.407, C14 1.519, H17 1.097
C14: H4 1.089, H7 1.089, S8 1.804, C12 1.519
C15: C10 1.205, H18 1.060
C20: C1 1.511, S8 1.760, O11 1.212

Double bond: O11=C20
Triple bond: C10#C15

SMILES: C#CCCC(=O)SCCO

Atoms in the order of the SMILES: C15, C10, C5, C1, C20, O11, S8, C14, C12, O6

atom x y z
C1 0.105 0.683 -1.271
Br2 0.090 3.592 0.630
C3 -1.711 1.498 -0.127
C4 2.024 -1.578 0.141
P5 0.586 -0.872 1.030
H6 2.934 -1.070 0.455
H7 -2.315 2.385 -0.283
C8 -0.500 1.734 0.767
H9 -2.330 0.697 0.279
C10 0.534 0.800 0.170
H11 -0.703 1.573 1.821
H12 2.110 -2.629 0.417
H13 1.549 1.185 0.235
H14 -0.651 -2.844 0.480
H15 -0.693 -1.744 -0.906
O16 0.732 0.268 -2.202
O17 -1.190 1.080 -1.391
H18 1.916 -1.492 -0.940
C19 -0.753 -1.802 0.181
H20 -1.734 -1.465 0.513

Bonds of each atom but hydrogen, with their lengths:
C1: C10 1.508, O16 1.197, O17 1.360
Br2: C8 1.954
C3: H7 1.084, C8 1.524, H9 1.091, O17 1.430
C4: P5 1.832, H6 1.088, H12 1.090, H18 1.090
P5: C4 1.832, C10 1.881, C19 1.838
C8: Br2 1.954, C3 1.524, C10 1.516, H11 1.085
C10: C1 1.508, P5 1.881, C8 1.516, H13 1.088
O16: C1 1.197
O17: C1 1.360, C3 1.430
C19: P5 1.838, H14 1.089, H15 1.090, H20 1.089

Double bond: C1=O16

SMILES: CP(C)[C@H]1C(=O)OC[C@@H]1Br

Atoms in the order of the SMILES: C4, P5, C19, C10, C1, O16, O17, C3, C8, Br2

atom x y z
O1 -1.775 -1.091 -1.574
C2 2.702 -0.060 1.941
O3 1.647 -1.889 0.822
H4 -0.829 -1.606 0.685
N5 0.421 -0.017 1.109
S6 -0.473 1.255 -1.703
C7 -0.727 -0.554 0.420
H8 -2.878 1.206 -1.769
O9 0.531 -1.075 -1.587
H10 -2.302 1.975 -0.271
H11 0.456 0.968 1.295
H12 2.399 0.838 2.473
C13 -0.619 -0.471 -1.099
C14 1.556 -0.742 1.247
H15 3.448 0.202 1.193
H16 3.154 -0.764 2.634
C17 -2.130 1.866 -1.340
H18 -1.653 -1.209 -2.521
H19 -2.203 2.846 -1.805
H20 -1.623 -0.031 0.746
H21 0.900 -1.651 -0.895

Bonds of each atom but hydrogen, with their lengths:
O1: C13 1.395, H18 0.962
C2: H12 1.087, C14 1.503, H15 1.088, H16 1.086
O3: C14 1.227
N5: C7 1.443, H11 1.003, C14 1.354
S6: C13 1.834, C17 1.803
C7: H4 1.090, N5 1.443, C13 1.525, H20 1.087
O9: C13 1.388, H21 0.973
C13: O1 1.395, S6 1.834, C7 1.525, O9 1.388
C14: C2 1.503, O3 1.227, N5 1.354
C17: S6 1.803, H8 1.086, H10 1.088, H19 1.087

Double bond: O3=C14

SMILES: CSC(O)(O)CNC(C)=O

Atoms in the order of the SMILES: C17, S6, C13, O1, O9, C7, N5, C14, C2, O3

atom x y z
C1 -1.072 -2.007 1.194
H2 -2.163 0.477 0.746
H3 1.581 -1.240 -2.104
H4 2.976 1.074 -2.212
C5 0.853 0.734 -2.167
C6 -0.366 0.971 1.695
H7 1.517 -0.476 -0.524
H8 1.980 2.442 -2.788
C9 -0.731 -1.658 -0.020
H10 -2.743 -1.379 2.362
C11 0.968 -0.604 -1.457
C12 -1.712 -1.067 2.183
O13 -0.139 1.049 -2.783
H14 -2.319 0.983 2.421
H15 -0.896 -3.026 1.521
C16 -1.710 0.394 1.735
C17 2.054 1.636 -2.065
H18 -1.190 -1.152 3.139
H19 2.083 2.053 -1.058
C20 0.744 1.444 1.699
H21 -1.060 -1.285 -2.034
C22 -0.370 -1.231 -1.202
H23 1.716 1.868 1.719

Bonds of each atom but hydrogen, with their lengths:
C1: C9 1.308, C12 1.507, H15 1.085
C5: C11 1.519, O13 1.209, C17 1.505
C6: C16 1.463, C20 1.207
C9: C1 1.308, C22 1.308
C11: H3 1.095, C5 1.519, H7 1.090, C22 1.499
C12: C1 1.507, H10 1.092, C16 1.528, H18 1.093
O13: C5 1.209
C16: H2 1.091, C6 1.463, C12 1.528, H14 1.090
C17: H4 1.090, C5 1.505, H8 1.085, H19 1.090
C20: C6 1.207, H23 1.061
C22: C9 1.308, C11 1.499, H21 1.082

Double bonds: C1=C9, C5=O13, C9=C22
Triple bond: C6#C20

SMILES: C#CCCC=C=CCC(C)=O

Atoms in the order of the SMILES: C20, C6, C16, C12, C1, C9, C22, C11, C5, C17, O13

atom x y z
S1 0.921 -0.168 0.606
N2 -0.321 0.278 -0.491
C3 2.022 -0.702 -0.698
H4 1.505 -1.446 -1.300
S5 -2.333 1.943 -0.938
N6 -1.828 0.478 1.221
H7 -0.039 0.635 -1.394
H8 2.881 -1.145 -0.200
O9 0.454 -1.378 1.295
C10 -1.481 0.869 -0.018
H11 -1.425 -0.355 1.626
H12 2.337 0.155 -1.290
H13 -2.692 0.838 1.581

Bonds of each atom but hydrogen, with their lengths:
S1: N2 1.716, C3 1.788, O9 1.469
N2: S1 1.716, H7 1.011, C10 1.385
C3: S1 1.788, H4 1.088, H8 1.087, H12 1.088
S5: C10 1.651
N6: C10 1.345, H11 1.010, H13 1.003
O9: S1 1.469
C10: N2 1.385, S5 1.651, N6 1.345

Double bonds: S1=O9, S5=C10

SMILES: C[S@](=O)NC(N)=S

Atoms in the order of the SMILES: C3, S1, O9, N2, C10, N6, S5

atom x y z
C1 -0.847 1.310 -1.094
C2 0.296 -0.306 0.306
C3 1.347 -0.316 -0.615
H4 2.125 0.465 -2.447
H5 -0.803 2.042 -3.763
O6 1.471 -2.797 0.638
C7 1.296 0.482 -1.751
C8 -1.859 -1.060 2.767
H9 0.246 3.216 -2.980
H10 -0.416 0.515 2.803
H11 -1.968 -2.156 2.701
H12 2.208 -0.941 -0.442
H13 -1.622 0.583 0.751
H14 -1.710 1.939 -1.272
C15 -0.797 0.534 0.054
C16 0.200 1.299 -2.016
H17 0.949 1.912 -3.934
H18 0.051 -0.982 3.647
H19 1.770 -3.644 0.975
O20 -2.823 -0.340 2.840
N21 0.854 -2.245 1.764
C22 0.147 2.162 -3.243
C23 -0.428 -0.572 2.757
C24 0.315 -1.097 1.553

Bonds of each atom but hydrogen, with their lengths:
C1: H14 1.083, C15 1.387, C16 1.395
C2: C3 1.397, C15 1.401, C24 1.477
C3: C2 1.397, C7 1.389, H12 1.078
O6: H19 0.959, N21 1.398
C7: C3 1.389, H4 1.083, C16 1.392
C8: H11 1.103, O20 1.205, C23 1.512
C15: C1 1.387, C2 1.401, H13 1.081
C16: C1 1.395, C7 1.392, C22 1.501
O20: C8 1.205
N21: O6 1.398, C24 1.286
C22: H5 1.090, H9 1.091, C16 1.501, H17 1.088
C23: C8 1.512, H10 1.088, H18 1.091, C24 1.509
C24: C2 1.477, N21 1.286, C23 1.509

Double bonds: C8=O20, N21=C24
Aromatic bonds: C1:C15, C1:C16, C2:C3, C2:C15, C3:C7, C7:C16

SMILES: Cc1ccc(/C(CC=O)=N\O)cc1

Atoms in the order of the SMILES: C22, C16, C1, C15, C2, C24, C23, C8, O20, N21, O6, C3, C7